**Geometry, computed (gas phase, Å, at the energy minimum)**

38
C11H17ClN2O4S2Si
H 1.421 1.545 -0.647
H -0.459 4.225 0.305
Cl -1.913 -3.060 -2.959
C -0.864 3.286 -0.052
C 0.184 0.593 3.043
H 3.289 2.657 0.577
H 1.165 -1.796 0.626
H -1.440 2.081 -2.707
C 0.102 -1.931 0.822
H -0.046 -2.067 1.893
H -2.458 -1.211 -1.068
Si -0.024 0.866 1.216
H -2.226 1.784 0.568
C 1.605 1.285 0.398
N 0.587 -3.322 -3.789
H -0.753 0.250 3.480
O -2.519 -0.871 1.893
C -0.693 -0.718 0.352
C 1.817 -3.505 -3.394
H 0.482 1.521 3.534
C -2.154 -0.919 0.745
H 2.653 -3.546 -4.074
S -0.416 -3.522 0.095
H 2.619 2.151 2.123
H 1.769 3.333 1.138
O -2.998 -1.119 -0.265
C -0.238 -3.298 -2.707
C -1.301 2.249 0.917
H -1.512 2.719 1.877
O -1.401 1.966 -1.754
O -0.558 -0.633 -1.067
H 0.955 -0.151 3.250
H 2.225 0.385 0.378
C 2.362 2.419 1.098
C 0.338 -3.461 -1.473
S 2.033 -3.679 -1.704
N -0.881 3.218 -1.327
H -0.752 0.276 -1.342

Structure: CC[Si@@](C)(C/C=N\O)[C@@](O)(CSc1scnc1Cl)C(=O)O

37
C12H17ClF3NOSSi
H 3.124 1.603 1.090
H -0.746 -4.004 0.223
Cl 4.576 -2.511 -0.992
N 3.789 0.300 -0.444
F 0.190 3.124 2.647
H 2.101 -3.853 -1.193
H 4.689 -0.129 -0.318
H -2.245 2.005 -0.119
H -3.400 -0.002 -1.823
H 3.006 2.242 -0.556
C -3.544 -0.224 1.522
H -2.593 -1.525 -2.205
H 4.583 2.090 0.209
C 3.608 1.623 0.109
C -1.259 1.536 -0.109
H -4.256 -0.144 0.700
H 1.232 0.893 -0.210
H -1.917 -0.000 -2.780
C 2.739 -0.570 -0.560
H -2.574 -2.063 0.908
C 1.408 -0.148 -0.437
C 0.585 -2.368 -0.836
H -0.659 2.005 -0.892
S -0.734 -3.548 -1.037
H -3.277 0.786 1.832
C -2.303 -1.027 1.119
C -2.427 -0.482 -1.944
C 1.898 -2.813 -0.979
H -1.592 -1.054 1.949
C 2.950 -1.930 -0.838
F -1.387 3.867 1.377
O -0.642 1.777 1.182
H -4.063 -0.695 2.356
F 0.574 3.538 0.567
Si -1.423 -0.335 -0.379
C 0.320 -1.015 -0.573
C -0.331 3.049 1.434

Structure: CC[Si@@](C)(COC(F)(F)F)c1cc(NC)c(Cl)cc1S